## Geometry (calculated, gas phase, Å, at the energy minimum)

### CC(C)[C@@H](CC=O)Cc1ccc([N+](=O)[O-])cc1, C13H17NO3

Rotational constants (GHz): 0.863, 0.220, 0.196

34
CC(C)[C@@H](CC=O)Cc1ccc([N+](=O)[O-])cc1
C -1.4395 0.2042 -2.4730
C -0.8290 0.9392 -1.2836
C -1.0438 2.4424 -1.4252
C -1.3319 0.4254 0.0751
C -2.8501 0.4451 0.1991
C -3.3453 0.4101 1.6196
O -2.6354 0.4453 2.5962
C -0.8086 -0.9835 0.4024
C 0.6804 -1.0168 0.5952
C 1.2405 -0.4565 1.7470
C 2.6136 -0.4428 1.9392
C 3.4238 -0.9998 0.9602
N 4.8783 -0.9851 1.1501
O 5.3122 -0.4710 2.1706
O 5.5703 -1.4859 0.2751
C 2.9059 -1.5691 -0.1910
C 1.5273 -1.5719 -0.3635
H -0.9876 0.5499 -3.4023
H -1.2898 -0.8740 -2.4161
H -2.5122 0.3913 -2.5430
H 0.2507 0.7638 -1.2984
H -0.6037 2.9844 -0.5882
H -2.1047 2.6942 -1.4705
H -0.5865 2.8094 -2.3437
H -0.9373 1.0968 0.8426
H -3.3121 -0.3947 -0.3305
H -3.2862 1.3435 -0.2497
H -4.4430 0.3610 1.7347
H -1.0955 -1.6775 -0.3901
H -1.2882 -1.3240 1.3208
H 0.5885 -0.0321 2.4996
H 3.0611 -0.0166 2.8231
H 3.5731 -1.9933 -0.9243
H 1.1049 -2.0112 -1.2574

### CC(C)C[C@@H](CC=O)C(F)F, C8H14F2O

Rotational constants (GHz): 1.070, 0.822, 0.576

25
CC(C)C[C@@H](CC=O)C(F)F
C -1.7665 -2.1994 -0.1818
C -0.6799 -1.2521 -0.6755
C -1.1680 -0.4720 -1.8906
C -0.2612 -0.3271 0.4682
C 0.8364 0.6914 0.1539
C 1.1105 1.5850 1.3560
C 0.0470 2.6222 1.5808
O -0.8835 2.8232 0.8383
C 2.1037 0.0082 -0.2943
F 2.6084 -0.7704 0.7058
F 3.0637 0.9289 -0.5924
H -1.4263 -2.7762 0.6783
H -2.0620 -2.8982 -0.9639
H -2.6525 -1.6372 0.1187
H 0.1776 -1.8632 -0.9732
H -1.5372 -1.1493 -2.6603
H -1.9837 0.1957 -1.6073
H -0.3821 0.1370 -2.3370
H 0.0673 -0.9349 1.3154
H -1.1428 0.2287 0.7955
H 0.5175 1.3266 -0.6743
H 1.2128 0.9983 2.2728
H 2.0539 2.1275 1.2443
H 0.1714 3.2305 2.4938
H 1.9754 -0.6231 -1.1711

### CC(C)C[C@@H](CC=O)Cc1ccccc1, C14H20O

Rotational constants (GHz): 0.807, 0.329, 0.267

35
CC(C)C[C@@H](CC=O)Cc1ccccc1
C 1.1607 1.2340 2.5650
C 0.8046 -0.2476 2.5828
C 1.5144 -0.9517 3.7332
C 1.1579 -0.9373 1.2654
C 0.5380 -0.3478 -0.0023
C 1.0279 -1.1224 -1.2290
C 2.5032 -0.9508 -1.4363
O 3.2958 -1.8513 -1.5696
C -0.9955 -0.3414 0.0630
C -1.6356 0.2796 -1.1476
C -1.5727 1.6607 -1.3435
C -2.1201 2.2455 -2.4789
C -2.7442 1.4553 -3.4396
C -2.8191 0.0804 -3.2531
C -2.2672 -0.5002 -2.1148
H 0.5871 1.7857 1.8200
H 2.2208 1.3680 2.3383
H 0.9666 1.6895 3.5358
H -0.2718 -0.3413 2.7511
H 1.2433 -0.5088 4.6913
H 1.2587 -2.0108 3.7642
H 2.5972 -0.8724 3.6205
H 2.2490 -0.9298 1.1628
H 0.8707 -1.9925 1.3284
H 0.8700 0.6903 -0.1132
H 0.8008 -2.1862 -1.1443
H 0.5323 -0.7329 -2.1238
H 2.8484 0.1018 -1.4636
H -1.3088 0.2081 0.9519
H -1.3484 -1.3693 0.1832
H -1.0944 2.2832 -0.5969
H -2.0648 3.3167 -2.6131
H -3.1714 1.9096 -4.3221
H -3.3061 -0.5417 -3.9909
H -2.3273 -1.5720 -1.9745

### CC(C)C[C@@H](CC=O)[S@@](C)=O, C8H16O2S

Rotational constants (GHz): 1.438, 0.590, 0.544

27
CC(C)C[C@@H](CC=O)[S@@](C)=O
C -0.0154 -1.7515 1.6506
C -1.1376 -0.9118 1.0504
C -2.4756 -1.6196 1.2255
C -0.8982 -0.6183 -0.4313
C 0.3127 0.2572 -0.7238
C 0.5805 0.4247 -2.2091
C 1.8788 1.1461 -2.4771
O 2.8493 1.0336 -1.7652
S 0.0103 1.9622 -0.0549
C 1.4126 2.0279 1.0655
O 0.3005 2.9135 -1.1641
H 0.0670 -2.7034 1.1224
H 0.9543 -1.2570 1.5955
H -0.2160 -1.9689 2.6994
H -1.1883 0.0422 1.5864
H -3.2945 -1.0208 0.8276
H -2.6800 -1.8194 2.2767
H -2.4702 -2.5759 0.6984
H -0.7741 -1.5701 -0.9588
H -1.7876 -0.1407 -0.8534
H 1.2109 -0.1307 -0.2459
H -0.2351 0.9492 -2.7051
H 0.6637 -0.5677 -2.6638
H 1.9205 1.7546 -3.3929
H 1.4108 3.0195 1.5106
H 2.3249 1.8543 0.4989
H 1.2756 1.2708 1.8374

### C[C@@H](CC=O)C(C)(C)C, C8H16O

Rotational constants (GHz): 2.581, 0.989, 0.917

25
C[C@@H](CC=O)C(C)(C)C
C -1.6967 -0.8896 -0.2190
C -0.2130 -0.6577 0.0641
C 0.5978 -1.1574 -1.1280
C 0.6886 -2.6552 -1.2344
O 0.2766 -3.4366 -0.4117
C 0.1316 0.8011 0.4566
C 1.5727 0.8702 0.9668
C -0.7827 1.2577 1.5948
C -0.0262 1.7634 -0.7208
H -1.8605 -1.9256 -0.5108
H -2.3126 -0.6978 0.6566
H -2.0496 -0.2504 -1.0302
H 0.0561 -1.2830 0.9206
H 0.1862 -0.7904 -2.0742
H 1.6337 -0.8055 -1.1103
H 1.1962 -3.0266 -2.1442
H 2.2998 0.6243 0.1933
H 1.7997 1.8789 1.3143
H 1.7209 0.1845 1.8020
H -1.8167 1.3599 1.2695
H -0.4554 2.2287 1.9685
H -0.7544 0.5500 2.4256
H 0.6626 1.5250 -1.5313
H -1.0407 1.7481 -1.1191
H 0.1861 2.7839 -0.3986

### C[C@@H](CC=O)C1CCC1, C8H14O

Rotational constants (GHz): 3.408, 0.865, 0.768

23
C[C@@H](CC=O)C1CCC1
C -1.4558 -0.0102 1.4388
C -0.6051 -0.3836 0.2307
C -1.4502 -0.5043 -1.0291
C -2.3737 -1.6890 -1.0688
O -2.3916 -2.5771 -0.2513
C 0.5026 0.6289 0.0196
C 1.6187 0.3213 -1.0070
C 2.6279 0.9704 -0.0349
C 1.6015 0.7611 1.0993
H -1.9307 0.9610 1.2826
H -0.8401 0.0613 2.3352
H -2.2322 -0.7505 1.6207
H -0.1433 -1.3576 0.4188
H -2.0544 0.3963 -1.1854
H -0.8162 -0.5858 -1.9202
H -3.0590 -1.7212 -1.9359
H 0.0712 1.6135 -0.1877
H 1.7801 -0.7555 -1.0820
H 1.5314 0.7394 -2.0079
H 2.7615 2.0283 -0.2550
H 3.6043 0.5040 0.0702
H 1.4966 1.5439 1.8471
H 1.7565 -0.1948 1.6022